Calculated positions (Å), displacements from the relaxed shape (Å), forces (kcal/mol/Å, ±0.2) and work on the way back, half of force times distance (kcal/mol), distorted molecules. Atoms in the order of the SMILES, hydrogens last

C[S@@](=O)[C@@H]1C=CCC[C@H]1Cl

atom x y z dx dy dz Fx Fy Fz work
C1 -2.824 0.916 -0.365 0.000 0.000 0.000 -0.7 1.3 -1.3 0.0
S2 -1.304 0.850 -1.318 0.000 0.000 0.000 -4.9 -0.9 2.2 0.0
O3 -0.541 2.071 -0.972 0.000 0.000 0.000 0.8 0.7 0.1 0.0
C4 -0.546 -0.596 -0.448 0.000 0.000 0.000 6.5 0.4 -29.0 0.0
C5 -0.468 -0.431 1.031 0.000 0.000 0.000 9.9 -0.8 -3.5 0.0
C6 0.676 -0.196 1.679 0.000 0.000 0.000 -0.8 -0.1 0.9 0.0
C7 2.010 -0.100 1.009 0.000 0.000 0.000 -7.6 -8.0 -5.0 0.0
C8 1.885 0.077 -0.499 0.000 0.000 0.000 -8.2 -2.8 -28.6 0.0
C9 0.811 -0.811 -1.219 -0.008 0.016 -0.129 13.2 -21.0 219.7 14.4
Cl10 1.274 -2.558 -0.867 0.000 0.000 0.000 -2.8 9.2 -12.4 0.0
H11 -2.582 1.204 0.654 0.000 0.000 0.000 0.1 0.1 0.3 0.0
H12 -3.441 1.680 -0.832 0.000 0.000 0.000 -0.3 0.1 0.3 0.0
H13 -3.331 -0.047 -0.401 0.000 0.000 0.000 0.1 -0.1 -0.1 0.0
H14 -1.217 -1.415 -0.722 0.000 0.000 0.000 -1.4 0.3 0.6 0.0
H15 -1.388 -0.528 1.593 0.000 0.000 0.000 0.2 -0.5 -2.0 0.0
H16 0.655 -0.117 2.760 0.000 0.000 0.000 -0.1 0.2 0.0 0.0
H17 2.575 0.732 1.428 0.000 0.000 0.000 0.0 0.8 -1.8 0.0
H18 2.576 -1.007 1.239 0.000 0.000 0.000 -0.1 0.4 0.1 0.0
H19 2.837 -0.115 -0.991 0.000 0.000 0.000 2.7 2.0 1.3 0.0
H20 1.579 1.100 -0.721 0.000 0.000 0.000 2.1 1.7 1.0 0.0
H21 0.754 -0.694 -2.169 0.000 0.000 0.000 -8.5 16.9 -142.7 0.0

Sum of the work: 14.4 kcal/mol. Energy above the relaxed shape: 13.2 kcal/mol

C=C=CC#CC

atom x y z dx dy dz Fx Fy Fz work
C1 -0.495 0.050 3.118 0.000 0.000 0.000 -0.5 0.0 0.8 0.0
C2 -0.025 0.523 1.998 0.000 0.000 0.000 0.2 0.2 0.4 0.0
C3 0.457 1.013 0.876 0.000 0.000 0.000 -1.5 -3.0 0.9 0.0
C4 0.294 0.382 -0.394 0.000 0.000 0.000 -0.8 -0.3 7.2 0.0
C5 0.175 -0.124 -1.484 0.000 0.000 0.000 15.8 45.2 44.4 0.0
C6 0.157 -0.451 -2.823 0.132 0.296 -0.029 -65.0 -147.7 5.8 26.2
H7 0.092 -0.623 3.728 0.000 0.000 0.000 0.0 0.1 -0.2 0.0
H8 -1.486 0.317 3.462 0.000 0.000 0.000 0.4 -0.2 -0.3 0.0
H9 1.006 1.947 0.910 0.000 0.000 0.000 0.1 -0.2 -0.4 0.0
H10 -0.418 -1.737 -2.699 0.000 0.000 0.000 30.2 67.0 -9.7 0.0
H11 -0.618 -0.147 -3.435 0.000 0.000 0.000 -24.6 34.8 -27.8 0.0
H12 0.990 -0.852 -3.285 0.000 0.000 0.000 46.0 4.0 -21.1 0.0

Sum of the work: 26.2 kcal/mol. Energy above the relaxed shape: 37.1 kcal/mol

C#CC[SiH2]OC[SiH3]

atom x y z dx dy dz Fx Fy Fz work
C1 -2.065 3.914 0.010 -0.117 -0.058 -0.094 -137.7 263.5 150.7 6.7
C2 -1.571 3.004 -0.425 -0.132 0.003 -0.025 145.4 -216.5 -118.7 8.4
C3 -0.792 1.850 -1.009 0.021 0.057 -0.091 -187.5 -60.8 91.4 7.9
Si4 -0.337 0.668 0.475 0.022 0.002 -0.026 -70.7 -52.7 -45.0 0.2
O5 0.324 -0.730 -0.241 -0.012 -0.068 -0.076 18.8 22.3 38.4 2.3
C6 0.930 -1.684 0.735 0.127 0.042 0.062 -410.3 -210.5 -349.3 41.3
Si7 1.572 -3.162 -0.374 0.050 -0.092 0.056 -9.3 52.3 -47.0 4.0
H8 -2.490 4.838 0.638 -0.092 0.000 0.117 26.5 -65.4 -49.1 4.1
H9 -1.576 1.236 -1.638 -0.085 -0.032 -0.046 45.3 25.5 18.1 2.7
H10 0.064 2.010 -1.411 -0.022 -0.030 0.075 117.4 38.3 -74.2 4.6
H11 0.546 1.266 1.338 -0.044 -0.074 -0.073 36.4 23.4 33.4 2.9
H12 -1.649 0.201 1.307 -0.084 -0.087 0.041 34.8 14.9 -22.0 2.6
H13 1.498 -1.427 1.256 -0.066 -0.069 -0.114 349.2 180.6 320.0 36.0
H14 0.004 -2.122 1.256 0.021 0.006 -0.020 34.4 13.0 -3.1 -0.4
H15 2.110 -4.247 0.345 0.099 -0.074 -0.078 6.5 -25.4 20.3 -0.5
H16 2.714 -2.589 -1.215 0.072 -0.070 0.000 -12.6 -7.3 11.6 0.2
H17 0.522 -3.581 -1.427 0.044 -0.007 -0.087 13.3 4.8 24.4 0.8

Sum of the work: 123.8 kcal/mol. Energy above the relaxed shape: 103.9 kcal/mol

CN(/C=C/c1ccc([N+](=O)[O-])cc1)CC=O

atom x y z dx dy dz Fx Fy Fz work
C1 3.199 -0.436 1.028 -0.032 0.042 0.011 38.4 -36.8 -11.2 1.4
N2 1.963 -0.832 1.586 -0.006 0.036 -0.020 -55.1 -40.1 49.3 1.0
C3 0.773 -0.473 1.015 -0.036 -0.007 0.018 17.4 16.1 -3.9 0.4
C4 0.701 0.383 -0.034 -0.006 0.021 0.030 15.9 3.5 -19.6 0.3
C5 -0.535 0.843 -0.571 0.023 0.012 0.041 -56.8 22.3 -57.9 1.7
C6 -1.782 0.761 0.059 -0.002 0.029 -0.015 33.5 -39.9 60.6 1.1
C7 -2.929 1.173 -0.509 0.033 -0.001 -0.016 -70.8 9.8 2.3 1.2
C8 -2.885 1.729 -1.785 0.042 -0.013 -0.025 -61.3 -4.2 45.9 1.8
N9 -4.094 2.232 -2.347 0.075 0.007 0.011 -82.4 -32.6 74.4 2.8
O10 -5.198 2.129 -1.737 0.005 0.047 -0.019 38.4 -6.8 12.9 0.2
O11 -4.089 2.682 -3.420 0.018 -0.062 0.044 24.0 45.8 -104.1 3.5
C12 -1.755 1.874 -2.490 -0.014 -0.002 -0.025 -40.9 47.1 -72.1 -1.1
C13 -0.688 1.416 -1.920 -0.120 -0.003 -0.035 204.4 -33.1 50.1 13.1
C14 1.848 -2.110 2.408 -0.097 -0.019 0.050 168.1 65.8 -52.4 10.1
C15 2.133 -3.302 1.585 0.008 0.049 0.049 13.3 -41.7 -97.8 3.4
O16 2.286 -3.327 0.315 0.030 0.031 -0.024 -12.2 6.6 110.7 1.4
H17 3.319 0.635 0.935 0.047 0.028 -0.004 -6.4 5.7 1.7 0.1
H18 4.023 -0.831 1.670 -0.016 -0.024 0.003 -13.7 9.7 -8.7 0.0
H19 3.337 -0.929 0.038 -0.038 -0.013 0.012 0.7 11.8 8.5 0.0
H20 -0.103 -0.867 1.535 -0.018 -0.012 0.064 4.4 4.7 -8.8 0.3
H21 1.590 0.705 -0.627 -0.011 0.023 -0.046 -14.5 -11.2 20.1 0.5
H22 -1.853 0.276 1.071 -0.045 -0.048 -0.003 2.6 16.6 -22.7 0.4
H23 -3.928 1.086 0.063 -0.027 -0.015 0.032 41.5 5.4 -29.6 1.1
H24 -1.772 2.425 -3.456 -0.022 0.099 -0.012 2.5 -17.5 20.1 1.0
H25 0.367 1.588 -2.446 0.005 0.077 -0.017 -53.8 -11.1 21.0 0.7
H26 2.757 -2.040 3.172 0.029 0.039 0.050 -46.0 -7.9 -26.4 1.5
H27 0.988 -2.228 2.878 -0.007 -0.050 -0.016 -91.0 -0.7 51.3 0.1
H28 2.207 -4.255 2.183 0.069 0.036 0.063 -0.3 12.6 -13.8 0.2

Sum of the work: 48.3 kcal/mol. Energy above the relaxed shape: 48.2 kcal/mol

CP(C)[C@@H]1CC[C@@H]1CO

atom x y z dx dy dz Fx Fy Fz work
C1 1.411 0.721 -2.011 0.000 0.053 0.044 -16.0 -76.7 -59.7 3.3
P2 0.732 1.180 -0.431 -0.015 0.031 -0.018 -8.4 -4.0 16.0 0.1
C3 -0.310 2.588 -0.966 -0.002 0.021 -0.067 -28.1 -35.8 116.1 4.2
C4 -0.584 -0.124 -0.184 -0.023 -0.006 0.016 47.8 -15.8 -47.0 0.9
C5 -1.449 0.068 0.978 0.065 0.013 -0.033 -49.2 -24.0 63.0 2.8
C6 -1.378 -1.498 1.322 0.030 -0.036 0.039 11.0 56.7 -71.5 2.2
C7 -0.131 -1.617 0.291 0.052 -0.084 -0.048 -75.8 89.9 70.5 7.4
C8 1.065 -1.678 1.118 -0.082 -0.032 0.056 99.6 66.3 -114.3 8.3
O9 1.277 -0.802 2.139 -0.014 -0.065 -0.002 -8.2 58.1 19.5 1.9
H10 2.020 -0.288 -1.938 0.078 -0.010 0.034 -30.4 42.1 -2.1 1.4
H11 0.561 0.565 -2.880 -0.053 0.001 -0.087 46.2 8.0 48.1 3.3
H12 2.119 1.431 -2.373 0.000 0.010 0.027 9.6 16.3 -5.6 0.0
H13 0.264 3.375 -1.218 -0.055 -0.031 -0.019 44.9 60.9 -22.9 2.0
H14 -1.003 2.345 -1.677 -0.030 0.039 0.047 -39.6 -15.2 -45.3 0.8
H15 -0.873 2.887 0.012 0.034 0.005 0.058 17.3 -7.7 -39.8 0.9
H16 -1.128 -0.198 -1.140 0.004 0.011 -0.011 -0.1 -1.4 6.7 0.0
H17 -1.029 0.652 1.821 0.028 0.015 0.010 -1.4 -3.7 -14.3 0.1
H18 -2.508 0.378 0.829 -0.007 -0.079 0.036 19.9 3.5 -3.2 0.3
H19 -1.291 -1.729 2.313 -0.065 0.025 -0.001 19.4 -16.2 56.8 0.9
H20 -2.258 -1.942 0.963 0.003 0.071 0.072 -25.7 -19.0 -16.4 1.3
H21 -0.280 -2.339 -0.418 -0.061 -0.019 -0.001 5.6 -43.5 -38.9 -0.3
H22 2.009 -1.546 0.323 0.038 -0.017 -0.026 -41.2 -8.2 35.5 1.2
H23 1.238 -2.580 1.480 0.009 0.063 -0.016 8.6 -99.6 40.1 3.4
H24 1.415 0.115 1.776 -0.043 -0.016 0.020 -5.8 -31.0 8.6 -0.5

Sum of the work: 46.1 kcal/mol. Energy above the relaxed shape: 47.2 kcal/mol

N=C(CCF)[C@@H]1CO1

atom x y z dx dy dz Fx Fy Fz work
N1 0.522 -0.446 -1.566 -0.009 0.183 -0.184 -16.4 -31.5 120.3 13.9
C2 -0.005 -0.169 -0.329 0.002 0.171 -0.062 99.6 -155.2 -102.4 10.0
C3 -0.942 0.797 -0.231 -0.020 -0.043 -0.098 -113.1 84.7 86.0 4.9
C4 -1.189 1.760 -1.370 -0.136 0.140 0.049 351.9 -330.8 -105.6 49.7
F5 -1.977 2.557 -1.218 -0.068 -0.137 -0.021 -261.0 275.0 52.7 10.5
C6 0.267 -1.223 0.914 0.037 -0.100 -0.072 -260.3 123.9 -32.8 9.8
C7 1.406 -1.219 1.555 -0.165 -0.064 -0.026 232.6 53.3 150.2 22.8
O8 1.050 -2.278 0.807 -0.011 -0.011 -0.040 8.9 -99.3 -53.7 -1.6
H9 0.926 -1.374 -1.240 -0.175 0.096 0.030 12.6 20.8 -36.8 0.7
H10 -1.985 0.339 0.072 -0.078 -0.156 -0.114 42.6 16.5 -5.1 2.7
H11 -0.561 1.348 0.639 -0.006 -0.148 -0.021 -18.6 13.7 12.2 1.1
H12 -1.396 0.909 -2.183 0.075 -0.102 0.032 4.0 52.8 11.5 2.4
H13 0.068 2.103 -1.607 0.162 0.088 0.139 -82.8 -4.8 3.4 6.7
H14 -0.721 -1.194 1.670 -0.097 0.064 0.031 49.2 -17.5 -52.3 3.8
H15 2.269 -0.633 1.198 -0.097 -0.022 0.112 -10.3 -3.7 -11.6 0.1
H16 1.715 -1.402 2.661 0.034 -0.083 0.016 -38.8 2.1 -36.1 1.0

Sum of the work: 138.4 kcal/mol. Energy above the relaxed shape: 128.6 kcal/mol